Calculated positions (Å) and forces (eV/Å, ±0.009), distorted molecules. Atoms in the order of the SMILES, hydrogens last

# CC#C/C=C/C=N/C=O

Energy above the relaxed shape: 2.983 eV

atom x y z Fx Fy Fz
C1 -2.785 2.557 -1.962 -0.032 0.001 0.035
C2 -1.673 1.822 -1.372 -0.032 0.019 -0.019
C3 -0.758 1.202 -0.881 0.067 -0.068 -0.024
C4 0.335 0.495 -0.319 -0.085 0.058 -0.058
C5 0.205 -0.582 0.479 0.172 0.286 0.398
C6 1.371 -1.259 0.999 -1.245 1.677 -0.915
N7 1.267 -2.279 1.769 -1.648 0.684 -2.991
C8 2.471 -2.802 1.828 -9.762 0.200 15.268
O9 3.389 -3.129 1.394 12.935 -3.799 -9.715
H10 -2.675 3.625 -1.783 0.008 -0.012 -0.008
H11 -2.821 2.392 -3.037 0.009 0.002 -0.007
H12 -3.731 2.231 -1.534 0.023 0.005 -0.008
H13 1.330 0.853 -0.561 0.019 0.022 0.011
H14 -0.766 -0.973 0.749 -0.013 -0.012 0.005
H15 2.352 -0.869 0.715 -0.087 -0.016 -0.199
H16 2.487 -3.191 3.200 -0.330 0.954 -1.775

Bond to hydrogen, length, relaxed length, force on H away from its neighbour:
C1–H10 1.088 1.088 -0.012
C1–H11 1.088 1.088 0.006
C1–H12 1.088 1.088 -0.025
C4–H13 1.085 1.085 0.022
C5–H14 1.081 1.081 0.017
C6–H15 1.093 1.093 -0.032
C8–H16 1.426 1.097 -1.971

# C=C(CO/C=C\c1cccs1)c1cccs1

Energy above the relaxed shape: 0.297 eV

atom x y z Fx Fy Fz
C1 -1.710 2.836 -1.552 0.008 0.006 -0.038
C2 -1.574 1.589 -1.080 0.012 -0.021 -0.021
C3 -1.124 0.495 -2.012 -0.009 0.008 -0.007
O4 0.055 -0.180 -1.573 0.027 0.021 0.006
C5 1.153 0.612 -1.475 -0.037 -0.069 0.009
C6 2.255 0.228 -0.819 0.076 0.020 0.028
C7 2.434 -1.021 -0.105 0.155 -0.190 0.215
C8 1.655 -2.156 -0.067 0.292 -0.222 0.306
C9 2.187 -3.163 0.781 1.588 -0.008 1.056
C10 3.408 -2.835 1.431 -4.423 3.259 -4.527
S11 3.820 -1.211 0.906 0.183 -0.644 0.431
C12 -1.875 1.216 0.301 -0.010 -0.006 0.039
C13 -1.579 0.041 0.949 0.008 0.008 -0.034
C14 -2.011 0.026 2.302 0.016 -0.038 -0.002
C15 -2.631 1.186 2.662 -0.016 0.028 0.007
S16 -2.697 2.301 1.366 0.001 0.001 0.001
H17 -2.052 3.650 -0.928 -0.004 0.014 0.008
H18 -1.485 3.063 -2.585 -0.005 -0.007 0.022
H19 -1.879 -0.286 -2.080 0.002 0.002 0.001
H20 -0.956 0.915 -3.008 -0.006 -0.007 0.008
H21 1.092 1.575 -1.965 0.006 0.028 -0.006
H22 3.077 0.930 -0.819 -0.007 -0.011 0.004
H23 0.750 -2.257 -0.640 -0.017 -0.049 0.011
H24 1.722 -4.124 0.938 -0.102 -0.034 -0.052
H25 3.970 -3.355 2.057 2.267 -2.095 2.524
H26 -1.039 -0.765 0.478 -0.001 -0.003 0.010
H27 -1.860 -0.804 2.973 -0.004 0.011 -0.006
H28 -3.057 1.446 3.617 -0.001 -0.001 0.005

Bond to hydrogen, length, relaxed length, force on H away from its neighbour:
C1–H17 1.081 1.081 0.016
C1–H18 1.081 1.081 -0.024
C3–H19 1.088 1.088 -0.003
C3–H20 1.094 1.094 -0.011
C5–H21 1.082 1.082 0.027
C6–H22 1.081 1.081 -0.012
C8–H23 1.076 1.076 0.013
C9–H24 1.079 1.079 0.067
C10–H25 0.989 1.076 3.987
C13–H26 1.078 1.078 -0.003
C14–H27 1.078 1.078 -0.013
C15–H28 1.078 1.078 0.005

# CC[C@H]1C[C@@H]1C(F)F

Energy above the relaxed shape: 0.246 eV

atom x y z Fx Fy Fz
C1 0.089 2.329 -0.068 0.479 1.256 1.439
C2 -0.299 1.260 0.947 -2.160 -0.972 -2.327
C3 0.276 -0.093 0.571 1.230 0.408 0.974
C4 -0.402 -1.352 1.047 0.879 -0.244 -0.980
C5 -0.380 -0.975 -0.431 -1.169 0.970 0.014
C6 0.478 -1.697 -1.387 -0.721 -0.545 -0.397
F7 -0.149 -2.819 -1.854 -0.176 0.033 -0.094
F8 0.774 -0.947 -2.475 -0.110 0.307 -0.143
H9 1.179 2.446 -0.017 -0.147 0.047 -0.272
H10 -0.192 2.104 -1.070 -0.245 -0.343 -0.697
H11 -0.337 3.330 0.202 0.251 -0.880 -0.221
H12 0.005 1.535 1.916 0.255 0.306 1.275
H13 -1.438 1.128 0.912 1.393 0.302 0.380
H14 1.398 -0.106 0.586 -1.103 -0.135 -0.057
H15 -1.346 -1.305 1.556 -0.107 0.086 0.093
H16 0.251 -2.183 1.293 -0.225 0.075 0.200
H17 -1.320 -0.566 -0.851 0.682 -0.494 0.168
H18 1.396 -2.036 -0.981 0.990 -0.176 0.643

Bond to hydrogen, length, relaxed length, force on H away from its neighbour:
C1–H9 1.097 1.090 -0.154
C1–H10 1.065 1.089 0.793
C1–H11 1.121 1.089 -0.935
C2–H12 1.052 1.091 1.328
C2–H13 1.147 1.093 -1.429
C3–H14 1.122 1.084 -1.102
C4–H15 1.074 1.079 0.142
C4–H16 1.085 1.082 -0.147
C5–H17 1.108 1.081 -0.825
C6–H18 1.059 1.091 1.161

# C/C=C(\O)Cc1ccc(Cl)cc1

Energy above the relaxed shape: 0.157 eV

atom x y z Fx Fy Fz
C1 2.055 -1.759 -1.905 1.977 1.173 0.053
C2 0.998 -0.954 -1.213 0.107 -0.002 -0.024
C3 -0.143 -0.527 -1.761 0.013 0.001 0.011
O4 -0.526 -0.761 -3.054 0.002 -0.007 -0.030
C5 -1.205 0.278 -1.069 -0.008 0.019 -0.003
C6 -0.907 0.611 0.363 0.015 0.003 0.000
C7 -1.305 -0.242 1.390 -0.017 -0.016 -0.020
C8 -1.016 0.047 2.718 0.010 0.007 0.017
C9 -0.317 1.208 3.019 -0.004 0.019 -0.020
Cl10 0.040 1.585 4.671 0.007 -0.003 0.005
C11 0.093 2.076 2.016 0.008 -0.003 0.027
C12 -0.205 1.769 0.694 -0.011 -0.009 -0.010
H13 2.218 -2.709 -1.395 0.094 0.068 -0.001
H14 1.813 -1.994 -2.942 0.083 0.045 -0.021
H15 3.102 -1.176 -1.914 -2.260 -1.283 0.003
H16 1.171 -0.695 -0.179 -0.003 0.000 0.005
H17 0.153 -1.278 -3.493 -0.007 0.009 0.002
H18 -1.353 1.195 -1.645 0.005 -0.019 0.007
H19 -2.141 -0.280 -1.139 -0.008 -0.002 -0.003
H20 -1.849 -1.146 1.150 0.007 0.010 0.004
H21 -1.330 -0.612 3.513 -0.001 -0.005 0.003
H22 0.633 2.976 2.270 -0.006 -0.010 -0.002
H23 0.114 2.441 -0.092 0.001 0.006 -0.005

Bond to hydrogen, length, relaxed length, force on H away from its neighbour:
C1–H13 1.090 1.090 -0.046
C1–H14 1.090 1.090 -0.008
C1–H15 1.198 1.090 -2.599
C2–H16 1.080 1.080 0.004
O4–H17 0.960 0.960 -0.011
C5–H18 1.093 1.093 -0.020
C5–H19 1.092 1.092 0.008
C7–H20 1.082 1.082 -0.013
C8–H21 1.079 1.079 0.006
C11–H22 1.080 1.080 -0.012
C12–H23 1.082 1.082 0.008

# C=C(C)CC(=C)O

Energy above the relaxed shape: 1.265 eV

atom x y z Fx Fy Fz
C1 0.174 2.162 -0.383 -2.896 12.266 -4.445
C2 0.433 1.083 0.007 3.777 -16.116 5.983
C3 0.823 0.656 1.488 -0.413 1.303 -1.122
C4 0.403 -0.258 -0.856 -0.324 1.552 -0.044
C5 -0.743 -1.163 -0.494 0.150 0.345 0.114
C6 -0.641 -2.477 -0.304 -0.003 0.013 0.002
O7 -1.957 -0.546 -0.390 -0.056 0.046 0.006
H8 0.196 3.019 0.276 -0.054 0.210 -0.106
H9 -0.072 2.337 -1.422 -0.072 0.236 -0.064
H10 1.811 0.196 1.550 -0.067 0.114 -0.307
H11 0.118 -0.052 1.926 -0.115 0.084 -0.281
H12 0.825 1.565 2.085 0.064 -0.038 0.291
H13 1.328 -0.833 -0.804 0.032 0.296 0.183
H14 0.271 0.083 -1.885 -0.016 -0.215 -0.199
H15 0.316 -2.959 -0.412 0.020 -0.015 0.015
H16 -1.508 -3.071 -0.062 -0.006 0.003 -0.016
H17 -1.814 0.407 -0.375 -0.021 -0.084 -0.011

Bond to hydrogen, length, relaxed length, force on H away from its neighbour:
C1–H8 1.081 1.081 0.101
C1–H9 1.082 1.082 0.116
C3–H10 1.092 1.092 -0.126
C3–H11 1.091 1.091 -0.093
C3–H12 1.088 1.088 0.128
C4–H13 1.090 1.090 -0.120
C4–H14 1.092 1.092 0.122
C6–H15 1.077 1.077 0.023
C6–H16 1.078 1.078 0.000
O7–H17 0.964 0.964 -0.086

# C=C(O)CO/C=C/Cl

Energy above the relaxed shape: 1.985 eV

atom x y z Fx Fy Fz
C1 -1.593 1.082 1.012 -0.308 0.290 0.396
C2 -0.902 -0.049 0.896 1.155 1.958 1.240
O3 -0.317 -0.639 1.972 -0.133 -0.102 -0.145
C4 -0.570 -0.566 -0.391 -5.387 -7.723 0.924
O5 0.510 -1.417 -0.522 1.391 1.734 -0.219
C6 1.541 -0.595 -0.854 1.656 -0.495 -0.266
C7 1.492 0.730 -0.990 0.175 0.022 -0.017
Cl8 2.916 1.597 -1.439 -0.025 -0.029 0.017
H9 -2.055 1.519 0.142 0.139 0.099 -0.042
H10 -1.716 1.563 1.970 -0.281 -0.166 0.030
H11 0.279 -1.321 1.648 -0.025 -0.059 0.029
H12 -1.465 -1.663 -0.379 1.512 2.650 -0.020
H13 -0.998 -0.183 -1.245 -0.019 1.629 -1.849
H14 2.456 -1.149 -1.004 0.096 0.099 -0.063
H15 0.626 1.343 -0.816 0.055 0.092 -0.014

Bond to hydrogen, length, relaxed length, force on H away from its neighbour:
C1–H9 1.078 1.078 0.014
C1–H10 1.079 1.079 -0.015
O3–H11 0.962 0.962 0.017
C4–H12 1.416 1.089 -3.009
C4–H13 1.029 1.090 2.148
C6–H14 1.080 1.080 0.039
C7–H15 1.075 1.075 0.006